Calculated reaction enthalpies from bond strengths (gas phase, 298.15 K, bond dissociation enthalpies in kJ/mol, machine-learned potential, ±2 kJ/mol):

C=CC1CC(CO)CO1 + chloromethane, CCl -> methane, C + C=CC1CC(CO)C(Cl)O1
Broken: H-C in C=CC1CC(CO)CO1 392.6, C-Cl in chloromethane, CCl 349.7
Formed: H-C in methane, C 438.0, C-Cl in C=CC1CC(CO)C(Cl)O1 348.0
ΔH = 742.3 - 786.0 = -43.7 kJ/mol

C=CC1CC(Cl)CO1 + ammonia, N -> NCl + C=CC1CCCO1
Broken: Cl-C in C=CC1CC(Cl)CO1 347.7, N-H in ammonia, N 448.6
Formed: Cl-N in NCl 256.4, C-H in C=CC1CCCO1 410.5
ΔH = 796.3 - 666.9 = 129.4 kJ/mol